Geometry and vibrations (calculated, gas phase, Å, at the energy minimum)

**CS[C@@]1(C)C[C@H](CC(=O)N[C@@H]2CCCc3cnccc32)[C@@H](O)CN1, C18H27N3O2S**

Harmonic vibrations (cm^-1): 14, 23, 41, 53, 64, 76, 87, 106, 127, 148, 156, 168, 191, 219, 240, 244, 256, 275, 285, 299, 301, 314, 334, 337, 368, 386, 394, 423, 443, 454, 472, 482, 483, 488, 501, 531, 559, 596, 600, 617, 642, 694, 721, 737, 748, 785, 789, 820, 832, 856, 876, 882, 898, 911, 922, 948, 952, 959, 972, 979, 988, 997, 1022, 1024, 1040, 1056, 1076, 1081, 1102, 1107, 1113, 1131, 1136, 1159, 1172, 1178, 1197, 1200, 1205, 1215, 1229, 1243, 1247, 1255, 1276, 1280, 1285, 1297, 1321, 1328, 1338, 1345, 1348, 1360, 1366, 1379, 1381, 1391, 1396, 1402, 1411, 1422, 1432, 1447, 1474, 1475, 1482, 1486, 1488, 1489, 1496, 1498, 1503, 1506, 1507, 1527, 1550, 1616, 1640, 1731, 3016, 3020, 3023, 3028, 3030, 3031, 3041, 3047, 3057, 3060, 3064, 3080, 3083, 3087, 3096, 3110, 3116, 3116, 3138, 3142, 3147, 3150, 3160, 3176, 3510, 3622, 3810
Zero-point energy: 275.7 kcal/mol
Entropy at 298.15 K (vibrations below 60 cm^-1 counted as 60): 664.8 J/(mol K)
Rotational constants (GHz): 0.429, 0.132, 0.122

51
CS[C@@]1(C)C[C@H](CC(=O)N[C@@H]2CCCc3cnccc32)[C@@H](O)CN1 C18H27N3O2S
C -1.557 0.415 1.810
H -2.551 4.253 4.054
C 3.280 -3.069 -0.826
C 3.937 -0.630 -0.754
C -2.123 0.280 0.397
H 4.355 -3.249 -0.796
C 2.600 -3.943 -1.874
C -0.647 1.944 3.568
H -2.584 1.506 -1.963
H -0.271 0.755 -0.559
S -3.158 2.464 2.535
H -0.558 -0.030 1.836
C 0.795 -2.203 -2.220
H 3.026 -3.731 -2.859
H 0.576 -4.307 -2.570
H 0.824 0.499 -2.573
H -0.616 3.170 -0.731
H -2.267 3.003 -0.124
C 3.019 -1.618 -1.113
C 1.702 0.140 -2.050
H 0.223 2.556 1.332
H -0.573 2.970 3.922
H -2.592 -1.803 0.720
H 2.571 2.094 -1.849
H -2.174 -0.147 2.514
H 2.877 -3.319 0.160
N -0.774 2.729 1.293
H 2.778 -4.998 -1.665
H -2.093 4.593 2.362
N -0.529 -1.824 -1.735
C -0.802 -1.724 -0.405
H -3.791 4.712 2.874
H -1.122 1.336 4.334
C -1.257 2.584 -0.072
C -1.437 1.873 2.272
H 0.364 1.564 3.401
H -3.148 0.665 0.393
O 0.007 -2.038 0.457
C -2.857 4.174 3.013
H 0.716 -3.866 -0.871
H -1.142 -1.322 -2.355
C -2.177 -1.182 -0.073
H 4.849 -0.917 -0.242
O -1.743 1.045 -1.900
C 1.104 -3.661 -1.868
C 1.858 -1.216 -1.768
C 2.677 1.037 -1.642
C -1.294 1.139 -0.547
H 0.737 -2.118 -3.308
N 3.788 0.672 -0.993
H -2.827 -1.261 -0.943

**CS[C@@]1(C)C[C@@](O)(F)C[C@@](C=O)(C(F)F)[C@@H]1C, C11H17F3O2S**

Harmonic vibrations (cm^-1): 59, 82, 88, 112, 121, 133, 152, 186, 192, 217, 221, 232, 254, 260, 262, 274, 286, 315, 330, 341, 348, 371, 388, 405, 442, 495, 524, 550, 565, 586, 648, 691, 725, 750, 760, 833, 867, 888, 909, 943, 966, 972, 979, 999, 1048, 1051, 1075, 1091, 1101, 1126, 1132, 1135, 1168, 1179, 1203, 1224, 1238, 1287, 1336, 1346, 1359, 1370, 1381, 1382, 1400, 1407, 1418, 1428, 1429, 1448, 1473, 1479, 1490, 1493, 1498, 1510, 1514, 1520, 1760, 3010, 3041, 3043, 3045, 3046, 3056, 3072, 3101, 3120, 3126, 3128, 3130, 3140, 3145, 3152, 3153, 3810
Zero-point energy: 172.3 kcal/mol
Entropy at 298.15 K (vibrations below 60 cm^-1 counted as 60): 557.3 J/(mol K)
Rotational constants (GHz): 0.518, 0.374, 0.315

34
CS[C@@]1(C)C[C@@](O)(F)C[C@@](C=O)(C(F)F)[C@@H]1C C11H17F3O2S
C -1.021 -2.112 -0.406
H 2.165 -1.080 0.426
C 0.139 -2.103 1.722
H 1.809 1.368 -0.538
C 0.530 3.071 1.267
H 1.649 -2.410 -0.604
F 0.968 -1.456 2.583
H -1.597 -0.212 2.463
H -2.421 0.858 -1.067
O 0.857 -1.076 -2.557
F 2.869 -0.407 -1.827
H -1.401 1.481 -2.362
H -1.941 1.290 1.615
O -2.076 -2.453 0.075
F 0.684 -3.330 1.504
S -0.592 2.796 -0.113
C -1.449 0.758 -1.546
H -2.511 -0.247 0.963
H 1.079 1.511 -2.128
H 0.887 -0.470 -3.302
H -0.823 -2.246 2.204
C -0.375 0.129 0.705
C 1.062 0.932 -1.202
H -1.370 -0.234 -1.981
H 0.205 2.548 2.164
H -0.759 -2.365 -1.443
C 0.035 -1.346 0.397
H 0.427 0.483 1.359
H 0.501 4.141 1.456
H 1.554 2.795 1.024
C -0.322 1.031 -0.549
C 1.406 -1.396 -0.289
C -1.687 0.241 1.477
C 1.518 -0.486 -1.489